Bond strengths of N#CC(O)(O)CCO, calculated (isolated molecules, 298.15 K, ±0.02 eV)

bond,radicals formed,bond dissociation enthalpy (eV)
C-C,N#C[C](O)O + [CH2]CO,3.731
C-O,N#C[C](O)CCO + hydroxyl radical ([OH]),3.825
C-C,[CH2]C(O)(O)C#N + [CH2]O,3.999
C-H,N#CC(O)(O)C[CH]O + hydrogen atom ([H]),4.166
C-O,[CH2]CC(O)(O)C#N + hydroxyl radical ([OH]),4.200
C-H,N#CC(O)(O)[CH]CO + hydrogen atom ([H]),4.483
O-H,N#CC(O)(O)CC[O] + hydrogen atom ([H]),4.618
C-C,[C]#N + OCC[C](O)O,4.818
O-H,N#CC([O])(O)CCO + hydrogen atom ([H]),4.841